# Conformers (calculated, gas phase, atoms numbered as in the SMILES, hydrogens last, ±0.4 kJ/mol)

## C(/Cc1ccccc1)=C(\c1cccs1)C1CC1

| conformer | shape | ΔE (kJ/mol) |
| --- | --- | --- |
| 1 | C9-C1-C2-C3 124°; C1-C2-C3-C4 121°; C1-C9-C10-C11 170°; C1-C9-C15-C16 122° | 0.0 |
| 2 | C9-C1-C2-C3 126°; C1-C2-C3-C4 123°; C1-C9-C10-C11 -23°; C1-C9-C15-C16 127° | 3.5 |
| 3 | C9-C1-C2-C3 128°; C1-C2-C3-C4 82°; C1-C9-C10-C11 34°; C1-C9-C15-C16 -138° | 3.8 |
| 4 | C9-C1-C2-C3 113°; C1-C2-C3-C4 104°; C1-C9-C10-C11 -30°; C1-C9-C15-C16 133° | 4.0 |
| 5 | C9-C1-C2-C3 105°; C1-C2-C3-C4 36°; C1-C9-C10-C11 25°; C1-C9-C15-C16 -55° | 5.2 |

## C(/Cc1ccccc1)=C(\c1ccncc1)C1CC1

| conformer | shape | ΔE (kJ/mol) |
| --- | --- | --- |
| 1 | C9-C1-C2-C3 119°; C1-C2-C3-C4 150°; C1-C9-C10-C11 32°; C1-C9-C16-C17 -130° | 0.0 |
| 2 | C9-C1-C2-C3 133°; C1-C2-C3-C4 87°; C1-C9-C10-C11 37°; C1-C9-C16-C17 -143° | 1.6 |
| 3 | C9-C1-C2-C3 -120°; C1-C2-C3-C4 47°; C1-C9-C10-C11 32°; C1-C9-C16-C17 -132° | 1.6 |
| 4 | C9-C1-C2-C3 116°; C1-C2-C3-C4 100°; C1-C9-C10-C11 147°; C1-C9-C16-C17 63° | 2.0 |
| 5 | C9-C1-C2-C3 78°; C1-C2-C3-C4 -122°; C1-C9-C10-C11 144°; C1-C9-C16-C17 72° | 3.9 |

## C=C(B(O)O)C1CC1

| conformer | shape | ΔE (kJ/mol) |
| --- | --- | --- |
| 1 | C1-C2-B3-O4 169°; C2-B3-O4-H11 -3°; C2-B3-O5-H12 178°; C1-C2-C6-C7 -32° | 0.0 |
| 2 | C1-C2-B3-O4 26°; C2-B3-O4-H11 5°; C2-B3-O5-H12 -179°; C1-C2-C6-C7 -151° | 2.7 |
| 3 | C1-C2-B3-O4 175°; C2-B3-O4-H11 -180°; C2-B3-O5-H12 179°; C1-C2-C6-C7 15° | 15.6 |
| 4 | C1-C2-B3-O4 -179°; C2-B3-O4-H11 180°; C2-B3-O5-H12 -180°; C1-C2-C6-C7 -18° | 15.9 |

17
C=C(B(O)O)C1CC1 conformer 1, 0.0 kJ/mol
C 0.588 -1.827 -0.192
C 0.072 -0.692 0.297
B 0.375 -0.251 1.769
O 0.051 0.997 2.223
O 0.984 -1.114 2.627
C -0.780 0.211 -0.533
C -0.577 0.357 -2.008
C -0.186 1.486 -1.092
H 0.407 -2.147 -1.211
H 1.206 -2.461 0.429
H -0.328 1.538 1.528
H 1.135 -0.709 3.483
H -1.805 0.302 -0.193
H -1.448 0.493 -2.631
H 0.224 -0.208 -2.460
H 0.871 1.644 -0.933
H -0.791 2.381 -1.102

17
C=C(B(O)O)C1CC1 conformer 2, 2.7 kJ/mol
C 0.735 0.414 -1.960
C 0.264 0.242 -0.713
B 0.090 1.512 0.197
O -0.120 2.761 -0.319
O 0.150 1.405 1.554
C -0.060 -1.128 -0.250
C -1.129 -1.386 0.784
C 0.308 -1.613 1.133
H 0.888 -0.422 -2.632
H 1.014 1.388 -2.342
H -0.228 2.754 -1.270
H 0.017 2.258 1.974
H 0.016 -1.879 -1.027
H -1.766 -2.245 0.633
H -1.610 -0.527 1.226
H 0.771 -0.905 1.800
H 0.659 -2.631 1.210

17
C=C(B(O)O)C1CC1 conformer 3, 15.6 kJ/mol
C -1.041 0.377 -1.457
C -0.577 -0.011 -0.261
B -1.439 0.252 1.017
O -0.985 -0.253 2.205
O -2.604 0.959 0.891
C 0.739 -0.683 -0.083
C 1.792 -0.682 -1.150
C 1.978 0.163 0.080
H -0.496 0.194 -2.374
H -1.991 0.887 -1.538
H -1.540 -0.072 2.964
H -3.099 1.075 1.702
H 0.713 -1.557 0.555
H 2.402 -1.566 -1.252
H 1.583 -0.170 -2.076
H 1.852 1.230 -0.033
H 2.713 -0.141 0.810

17
C=C(B(O)O)C1CC1 conformer 4, 15.9 kJ/mol
C -1.395 -0.088 0.995
C -0.141 0.011 0.527
B 0.962 0.609 1.458
O 2.230 0.722 0.955
O 0.617 0.992 2.725
C 0.243 -0.389 -0.855
C -0.623 -1.296 -1.684
C -0.533 0.157 -2.033
H -2.213 -0.484 0.404
H -1.632 0.239 1.997
H 2.874 1.097 1.556
H 1.332 1.353 3.249
H 1.307 -0.484 -1.015
H -0.126 -2.004 -2.329
H -1.539 -1.654 -1.238
H -1.379 0.782 -1.792
H 0.016 0.438 -2.919

## C=C(C(C)=O)C1CC1

| conformer | shape | ΔE (kJ/mol) |
| --- | --- | --- |
| 1 | C1-C2-C3-C4 0°; C1-C2-C6-C7 36° | 0.0 |
| 2 | C1-C2-C3-C4 -2°; C1-C2-C6-C7 86° | 0.0 |
| 3 | C1-C2-C3-C4 179°; C1-C2-C6-C7 24° | 4.7 |

18
C=C(C(C)=O)C1CC1 conformer 1, 0.0 kJ/mol
C 0.338 1.316 0.472
C -0.140 0.185 -0.064
C -1.406 0.205 -0.864
C -2.132 1.513 -1.065
O -1.844 -0.822 -1.345
C 0.508 -1.139 0.082
C 1.194 -1.502 1.376
C 2.011 -1.243 0.151
H 1.249 1.323 1.057
H -0.164 2.262 0.346
H -2.437 1.935 -0.109
H -1.491 2.241 -1.561
H -3.009 1.324 -1.676
H -0.009 -1.934 -0.431
H 1.192 -0.748 2.149
H 1.100 -2.519 1.724
H 2.564 -0.316 0.099
H 2.475 -2.083 -0.342

18
C=C(C(C)=O)C1CC1 conformer 2, 0.0 kJ/mol
C -0.919 -0.539 -1.169
C 0.002 0.037 -0.386
C 1.448 -0.330 -0.507
C 1.863 -1.393 -1.496
O 2.275 0.234 0.182
C -0.302 1.054 0.648
C -0.706 0.595 2.027
C -1.698 1.291 1.137
H -1.960 -0.259 -1.109
H -0.656 -1.300 -1.888
H 2.938 -1.523 -1.427
H 1.595 -1.100 -2.510
H 1.364 -2.337 -1.281
H 0.362 1.907 0.635
H -0.831 -0.468 2.167
H -0.304 1.130 2.873
H -2.498 0.695 0.725
H -1.973 2.306 1.379

18
C=C(C(C)=O)C1CC1 conformer 3, 4.7 kJ/mol
C 1.275 0.190 1.673
C 0.299 0.301 0.766
C -1.102 0.542 1.266
C -2.195 0.686 0.239
O -1.343 0.620 2.452
C 0.515 0.190 -0.700
C 1.684 -0.564 -1.259
C 0.301 -1.139 -1.384
H 2.303 0.032 1.379
H 1.038 0.260 2.724
H -2.238 -0.199 -0.395
H -1.990 1.535 -0.413
H -3.143 0.833 0.746
H 0.198 1.050 -1.276
H 2.357 -1.042 -0.564
H 2.152 -0.172 -2.148
H 0.059 -1.979 -0.749
H -0.170 -1.142 -2.355